Bonds broken and formed (computed, isolated molecules, 298.15 K, bond dissociation enthalpies in kcal/mol, ±0.5 kcal/mol)

CN(C)c1nncs1 + water, O → CN(CO)c1nncs1 + hydrogen, [H][H]
Broken: C-H in CN(C)c1nncs1 91.5, O-H in water, O 118.6
Formed: C-O in CN(CO)c1nncs1 91.7, H-H in hydrogen, [H][H] 104.1
ΔH = 210.1 - 195.8 = 14.3 kcal/mol

CN(C)c1nnno1 + hydrogen chloride, Cl → chloromethane, CCl + CNc1nnno1
Broken: C-N in CN(C)c1nnno1 82.5, Cl-H in hydrogen chloride, Cl 103.0
Formed: C-Cl in chloromethane, CCl 83.6, N-H in CNc1nnno1 98.9
ΔH = 185.5 - 182.5 = 3.0 kcal/mol